Conformers of O=C(N[C@H]1CCC[C@@H](NCC2CCC2)C1)[C@@H]1CCNCO1 (computed, gas phase, atoms numbered as in the SMILES, hydrogens last, ±0.4 kJ/mol)

conformer: shape | energy above the lowest (kJ/mol)
1: O1-C2-N3-C4 -1°; C2-N3-C4-C5 156°; C7-C8-N9-C10 72°; C8-N9-C10-C11 -177°; N9-C10-C11-C12 172°; N3 on C4 equatorial; N9 on C8 equatorial; C2 on C16 axial | 0.00
2: O1-C2-N3-C4 6°; C2-N3-C4-C5 87°; C7-C8-N9-C10 -100°; C8-N9-C10-C11 73°; N9-C10-C11-C12 167°; N3 on C4 equatorial; N9 on C8 equatorial; C2 on C16 axial | 0.05
3: O1-C2-N3-C4 -6°; C2-N3-C4-C5 152°; C7-C8-N9-C10 -63°; C8-N9-C10-C11 -175°; N9-C10-C11-C12 -173° | 5.56
4: O1-C2-N3-C4 -6°; C2-N3-C4-C5 153°; C7-C8-N9-C10 -55°; C8-N9-C10-C11 -63°; N9-C10-C11-C12 -163° | 7.20